**Computed bond strengths of O=CC1CN1 (isolated molecules, 298.15 K, ±0.4 kcal/mol)**

bond,radicals formed,bond dissociation enthalpy (kcal/mol)
C-H,O=[C]C1CN1 + [H],90.6
C-C,[CH]=O + [CH]1CN1,91.7
N-H,O=CC1C[N]1 + [H],96.6
C-H,O=C[C]1CN1 + [H],99.8
C-H,O=CC1[CH]N1 + [H],104.9